# Calculated conformers (isolated molecules, atoms numbered as in the SMILES, hydrogens last, machine-learned potential, ±0.4 kJ/mol)

## C1CC[C@@H]2CC[C@H]3C[C@H]3CC[C@H]2C1

conformer: shape, relative energy (kJ/mol)
1: differs in other angles, 0.0
2: differs in other angles, 3.7
3: C5 on C4 equatorial; C11 on C12 equatorial, 5.4
4: C5 on C4 equatorial; C11 on C12 equatorial, 11.5
5: C5 on C4 equatorial; C11 on C12 equatorial, 12.0

## C1CC[C@H]2CC[C@@H]3C[C@@H]3CC[C@H]2C1

1: C5 on C4 axial; C11 on C12 equatorial, 0.0
2: differs in other angles, 18.5
3: differs in other angles, 32.4

## C=CC=C(C(=O)OC)C(=O)OC

1: C1-C2-C3-C4 -179°; C3-C4-C5-O6 -48°; C4-C5-O7-C8 179°; C3-C4-C9-O10 -16°; C4-C9-O11-C12 -179°, 0.0
2: C1-C2-C3-C4 179°; C3-C4-C5-O6 44°; C4-C5-O7-C8 -178°; C3-C4-C9-O10 -158°; C4-C9-O11-C12 -176°, 1.7
3: C1-C2-C3-C4 179°; C3-C4-C5-O6 -115°; C4-C5-O7-C8 -180°; C3-C4-C9-O10 8°; C4-C9-O11-C12 180°, 2.7
4: C1-C2-C3-C4 37°; C3-C4-C5-O6 78°; C4-C5-O7-C8 -178°; C3-C4-C9-O10 4°; C4-C9-O11-C12 179°, 16.4
5: C1-C2-C3-C4 39°; C3-C4-C5-O6 -88°; C4-C5-O7-C8 177°; C3-C4-C9-O10 -178°; C4-C9-O11-C12 -180°, 17.4

## N#Cc1cc(CO)on1

1: C4-C5-C6-O7 0°; C5-C6-O7-H13 179°, 0.0
2: C4-C5-C6-O7 55°; C5-C6-O7-H13 65°, 2.2

13
N#Cc1cc(CO)on1 conformer 1, 0.0 kJ/mol
N 2.2987 2.7467 2.3384
C 1.6014 2.2065 1.5905
C 0.7557 1.4857 0.6920
C 0.5505 0.0815 0.6346
C -0.3300 -0.0467 -0.3840
C -0.9926 -1.2218 -1.0070
O -0.5244 -2.3621 -0.3199
O -0.6326 1.1582 -0.8979
N 0.0594 2.1385 -0.2119
H 0.9812 -0.6901 1.2428
H -2.0761 -1.1078 -0.9185
H -0.7395 -1.2528 -2.0700
H -0.9518 -3.1358 -0.6891

13
N#Cc1cc(CO)on1 conformer 2, 2.2 kJ/mol
N 2.2975 2.2098 -2.7909
C 1.6273 1.4764 -2.1991
C 0.8172 0.5957 -1.4179
C 0.7015 0.5482 -0.0056
C -0.1829 -0.4598 0.1959
C -0.8011 -1.0612 1.4161
O -1.4577 -0.0985 2.2154
O -0.5689 -0.9703 -0.9911
N 0.0674 -0.3056 -2.0158
H 1.1918 1.1638 0.7247
H -0.0247 -1.4894 2.0455
H -1.4687 -1.8658 1.1031
H -2.1988 0.2565 1.7197

## C=C(CN)CO/C=C/C

1: C1-C2-C3-N4 116°; C2-C3-N4-H14 -72°; C1-C2-C5-O6 120°; C2-C5-O6-C7 177°; C5-O6-C7-C8 1°, 0.0
2: C1-C2-C3-N4 100°; C2-C3-N4-H14 55°; C1-C2-C5-O6 -129°; C2-C5-O6-C7 -178°; C5-O6-C7-C8 0°, 1.0
3: C1-C2-C3-N4 -7°; C2-C3-N4-H14 -69°; C1-C2-C5-O6 -125°; C2-C5-O6-C7 -178°; C5-O6-C7-C8 0°, 1.0
4: C1-C2-C3-N4 -1°; C2-C3-N4-H14 57°; C1-C2-C5-O6 141°; C2-C5-O6-C7 -73°; C5-O6-C7-C8 0°, 2.1
5: C1-C2-C3-N4 -5°; C2-C3-N4-H14 174°; C1-C2-C5-O6 -142°; C2-C5-O6-C7 74°; C5-O6-C7-C8 -1°, 2.6